Tautomers (calculated, gas phase, 298.15 K, ±0.2 kcal/mol)

| tautomer A | tautomer B | ΔH (A to B) (kcal/mol) | ΔG (A to B) (kcal/mol) | B at equilibrium (%) |
| --- | --- | --- | --- | --- |
| C#CCC=O | C#CC=CO | 1.2 | 1.9 | 4 |